Computed reaction energies (isolated molecules, 298.15 K, machine-learned potential, ±0.03 eV):

reaction                                                                                                 reaction enthalpy (eV)  ΔG (eV)  log10 K
Cc1ccc(-c2cccc(S)c2)cc1 + O[N+](=O)[O-] (nitric acid) ⇌ Cc1ccc(-c2cccc(S)c2)cc1[N+](=O)[O-] + O (water)  -1.247                  -1.136   19.2
Cc1ccc(-c2cccc(S)c2)cc1 + ClCl (chlorine) ⇌ Cc1ccc(-c2cc(S)cc(Cl)c2)cc1 + Cl (hydrogen chloride)         -1.272                  -1.248   21.1
Cc1ccc(-c2cccc(S)c2)cc1 + O[N+](=O)[O-] (nitric acid) ⇌ Cc1ccc(-c2cc(S)ccc2[N+](=O)[O-])cc1 + O (water)  -1.131                  -1.061   17.9
Cc1ccc(-c2cccc(S)c2)cc1 + ClCl (chlorine) ⇌ Cc1ccc(-c2cccc(S)c2)c(Cl)c1 + Cl (hydrogen chloride)         -1.213                  -1.181   20.0
CC(=O)OCC(=O)NCB(O)O + C (methane) ⇌ CC (ethane) + O=COCC(=O)NCB(O)O                                     0.462                   0.449    -7.6
CC(=O)OCC(=O)NCB(O)O + O (water) ⇌ CC(=O)O (acetic acid) + O=C(CO)NCB(O)O                                0.081                   -0.020   0.3
CC(=O)OCC(=O)NCB(O)O + ClCl (chlorine) ⇌ CC(=O)OC(Cl)C(=O)NCB(O)O + Cl (hydrogen chloride)               -1.162                  -1.128   19.1
CC(=O)OCC(=O)NCB(O)O + O (water) ⇌ CC(=O)OCC(=O)O + NCB(O)O                                              0.393                   0.289    -4.9